Distorted molecules: calculated positions (Å) and forces (eV/Å, ±0.009); atoms in the order of the SMILES, hydrogens last

## CN(C)COC(=O)/C=C\[N+](=O)[O-]

Energy above the relaxed shape: 1.84 eV

22
positions, forces
C -1.47 0.58 -1.84 -0.55 1.32 2.80
N -0.63 1.57 -0.94 -1.33 -1.97 -4.83
C -1.29 2.02 0.17 -3.30 -1.90 2.85
C 0.64 1.16 -0.80 3.01 -1.83 -3.54
O 0.76 -0.03 -0.01 -1.94 -1.54 1.32
C 1.93 -0.54 0.25 3.45 3.70 -2.49
O 2.96 -0.01 -0.20 -0.96 -0.87 0.57
C 2.01 -1.67 1.07 -2.12 -3.58 2.96
C 0.93 -2.29 1.60 -0.73 -1.85 0.03
N -0.53 -1.94 1.38 4.79 -0.10 -0.91
O -0.98 -1.21 2.15 -2.31 3.16 4.13
O -1.04 -2.35 0.42 -1.84 -2.18 -3.49
H -1.65 -0.37 -1.21 -0.03 1.25 -0.98
H -2.44 1.16 -2.02 1.36 -1.26 -0.04
H -0.93 0.31 -2.74 -0.02 0.35 0.07
H -0.72 2.73 0.70 0.50 0.87 0.53
H -2.29 2.40 -0.11 0.67 0.19 0.14
H -1.55 1.13 0.91 0.52 1.50 -0.95
H 1.20 0.88 -1.82 -1.52 0.58 1.72
H 1.27 1.86 -0.40 1.24 1.83 1.36
H 2.90 -2.19 1.43 0.24 0.86 -0.81
H 0.87 -3.28 2.14 0.87 1.44 -0.44

## N#Cc1ccc(/C=C/C=C/OC(F)(F)F)cc1

Energy above the relaxed shape: 5.87 eV

25
positions, forces
N -3.61 4.00 -4.26 -0.01 0.13 -0.25
C -3.10 3.30 -3.49 0.92 -2.14 2.79
C -2.47 2.35 -2.34 1.25 6.75 -9.88
C -3.19 1.94 -1.40 -10.35 1.06 3.22
C -2.71 1.21 -0.47 4.84 -5.98 4.14
C -1.28 0.71 -0.55 -2.09 2.81 -0.75
C -0.65 -0.08 0.45 -13.20 1.47 3.10
C 0.44 -0.51 0.68 12.54 -2.00 -3.37
C 1.01 -1.40 1.60 -0.04 -1.82 2.64
C 2.30 -1.80 1.61 -9.62 -3.09 9.19
O 2.69 -2.54 2.84 1.21 0.66 -3.52
C 3.92 -3.06 2.60 2.37 2.76 8.27
F 4.07 -3.83 1.66 0.56 -1.25 -3.47
F 4.30 -3.76 3.77 -1.23 0.64 -1.75
F 4.97 -1.99 2.72 -2.59 -2.15 -1.79
C -0.54 1.29 -1.55 -0.03 0.93 -1.25
C -1.15 2.19 -2.50 2.26 -3.11 2.24
H -4.39 2.22 -1.28 3.34 -0.63 -0.72
H -3.33 0.67 0.24 -0.06 0.38 0.40
H -1.47 -0.40 1.34 1.68 0.81 -2.20
H 1.23 -0.22 -0.19 -1.30 -0.61 1.84
H 0.30 -1.78 2.39 1.02 0.39 -0.71
H 2.91 -1.52 1.01 8.06 3.07 -6.99
H 0.52 1.07 -1.64 -0.20 0.08 -0.08
H -0.62 2.49 -3.33 0.67 0.83 -1.12